## Vibrations, calculated (gas phase, harmonic)

### CC(=O)c1c[nH]c(C(F)(F)F)n1, C6H5F3N2O

Frequencies (harmonic, cm-1): 16, 63, 104, 112, 115, 207, 221, 308, 396, 397, 412, 534, 552, 556, 604, 617, 642, 690, 751, 762, 830, 950, 986, 999, 1047, 1104, 1147, 1173, 1207, 1222, 1313, 1340, 1399, 1418, 1467, 1476, 1484, 1574, 1599, 1750, 3054, 3125, 3173, 3296, 3662
Zero-point energy: 71.3 kcal/mol
Entropy at 298.15 K (vibrations below 60 cm^-1 counted as 60): 434.4 J/(mol K)
Rotational constants (GHz): 2.218, 0.508, 0.447

### CC(=O)c1c[nH]c(C(N)=O)n1, C6H7N3O2

Frequencies (harmonic, cm-1): 59, 82, 115, 117, 136, 219, 236, 280, 332, 406, 452, 554, 584, 586, 639, 643, 688, 690, 707, 794, 836, 951, 999, 1004, 1047, 1096, 1108, 1148, 1231, 1336, 1343, 1398, 1433, 1468, 1477, 1481, 1558, 1581, 1623, 1747, 1761, 3053, 3125, 3170, 3293, 3600, 3642, 3746
Zero-point energy: 85.2 kcal/mol
Entropy at 298.15 K (vibrations below 60 cm^-1 counted as 60): 424.2 J/(mol K)
Rotational constants (GHz): 2.782, 0.644, 0.524

### CC(=O)c1c[nH]c(C)n1, C6H8N2O

Frequencies (harmonic, cm-1): 66, 68, 114, 149, 157, 285, 336, 370, 499, 546, 570, 632, 669, 706, 713, 810, 949, 967, 1001, 1043, 1046, 1069, 1104, 1156, 1263, 1346, 1377, 1400, 1423, 1437, 1468, 1476, 1495, 1507, 1587, 1605, 1742, 3047, 3054, 3110, 3126, 3162, 3169, 3292, 3668
Zero-point energy: 85.5 kcal/mol
Entropy at 298.15 K (vibrations below 60 cm^-1 counted as 60): 393.7 J/(mol K)
Rotational constants (GHz): 3.942, 1.090, 0.863

### CC(=O)c1c[nH]c(N(C)C)n1, C7H11N3O

Frequencies (harmonic, cm-1): 27, 64, 114, 120, 127, 189, 196, 224, 264, 338, 370, 401, 456, 481, 547, 553, 626, 670, 678, 745, 786, 938, 959, 997, 1032, 1045, 1083, 1099, 1127, 1153, 1180, 1222, 1269, 1318, 1354, 1393, 1400, 1450, 1466, 1468, 1475, 1476, 1495, 1503, 1512, 1517, 1599, 1635, 1739, 2990, 3004, 3053, 3094, 3105, 3124, 3134, 3165, 3168, 3293, 3686
Zero-point energy: 113.9 kcal/mol
Entropy at 298.15 K (vibrations below 60 cm^-1 counted as 60): 442.5 J/(mol K)
Rotational constants (GHz): 2.596, 0.651, 0.531

### CC(=O)c1c[nH]c(O)n1, C5H6N2O2

Frequencies (harmonic, cm-1): 70, 119, 152, 162, 324, 367, 389, 395, 517, 522, 559, 632, 671, 730, 746, 790, 950, 996, 1030, 1046, 1098, 1142, 1210, 1286, 1351, 1396, 1401, 1468, 1476, 1552, 1600, 1641, 1743, 3054, 3125, 3170, 3298, 3678, 3825
Zero-point energy: 71.0 kcal/mol
Entropy at 298.15 K (vibrations below 60 cm^-1 counted as 60): 376.4 J/(mol K)
Rotational constants (GHz): 4.046, 1.101, 0.870